Computed enthalpies of isomers (isolated molecules, 298.15 K)

C4H4N2O5S (±0.02 eV)

isomer	relative enthalpy (eV)
CS(=O)(=O)c1cc([N+](=O)[O-])no1	1.078
CS(=O)(=O)c1cc([N+](=O)[O-])on1	1.056
CS(=O)(=O)c1coc([N+](=O)[O-])n1	0.033
CS(=O)(=O)c1nc([N+](=O)[O-])co1	0.000

C8H10F3N (±0.01 eV)

isomer	relative enthalpy (eV)
C=C/C=C\N[C@@H](C=C)C(F)(F)F	0.025
C=C/C=C/N[C@@H](C=C)C(F)(F)F	0.000

C11H17F3N2O2 (±0.03 eV)

isomer	relative enthalpy (eV)
O=C(O[C@@]1(C(F)(F)F)CCNC1)[C@@H]1CCCNC1	0.615
CC(=O)N[C@@H]1CCN[C@H]2CCC[C@]21OC(F)(F)F	0.000

C7H10ClNO2 (±0.02 eV)

isomer	relative enthalpy (eV)
O=C(CCCl)O/N=C/C1CC1	3.160
CC(=O)C/C=N\C(=O)CCCl	1.275
CC(=O)NCC(=O)/C=C/CCl	1.029
COC(=O)[C@@H](Cl)CCCC#N	0.958
C[C@@H](CCCl)OC(=O)CC#N	0.832
CC(=O)OCC[C@@H](Cl)CC#N	0.688
N#CCCC[C@@H](Cl)CC(=O)O	0.356
NC(=O)[C@@H]1C[C@@H](Cl)CCC1=O	0.000